## Reaction enthalpies from bond strengths, calculated (gas phase, 298.15 K, bond dissociation enthalpies in kJ/mol, ±2 kJ/mol)

COc1cc(Cl)ccc1C + ammonia, N → NCl + COc1ccccc1C; broken Cl-C in COc1cc(Cl)ccc1C 406, N-H in ammonia, N 449; formed Cl-N in NCl 256, C-H in COc1ccccc1C 471; ΔH 855 - 727 = 128 kJ/mol